Conformers (calculated, isolated molecules, atoms numbered as in the SMILES, hydrogens last, ±0.4 kJ/mol):

NS(=O)(=O)COC(=O)[C@@H]1CCC[C@@H]2OCNC[C@H]21:

| conformer | shape | relative energy (kJ/mol) |
| --- | --- | --- |
| 1 | H19-N1-S2-O3 -34°; N1-S2-C5-O6 99°; S2-C5-O6-C7 -72°; C5-O6-C7-O8 -2°; O6-C7-C9-C10 43°; C7 on C9 equatorial; O14 on C13 equatorial; C17 on C18 equatorial; C12 on C13 equatorial; C9 on C18 equatorial; hydrogen bond N1-H···O8 2.15 Å | 0.00 |
| 2 | H19-N1-S2-O3 131°; N1-S2-C5-O6 -64°; S2-C5-O6-C7 -108°; C5-O6-C7-O8 -10°; O6-C7-C9-C10 47°; C7 on C9 equatorial; O14 on C13 equatorial; C17 on C18 equatorial; C12 on C13 equatorial; C9 on C18 equatorial | 4.38 |
| 3 | H19-N1-S2-O3 -33°; N1-S2-C5-O6 -109°; S2-C5-O6-C7 69°; C5-O6-C7-O8 4°; O6-C7-C9-C10 74°; C7 on C9 equatorial; O14 on C13 equatorial; C17 on C18 equatorial; C12 on C13 equatorial; C9 on C18 equatorial | 5.68 |
| 4 | H19-N1-S2-O3 8°; N1-S2-C5-O6 61°; S2-C5-O6-C7 170°; C5-O6-C7-O8 1°; O6-C7-C9-C10 -120°; C7 on C9 equatorial; O14 on C13 equatorial; C17 on C18 equatorial; C12 on C13 equatorial; C9 on C18 equatorial | 10.40 |
| 5 | H19-N1-S2-O3 -4°; N1-S2-C5-O6 -180°; S2-C5-O6-C7 -179°; C5-O6-C7-O8 -1°; O6-C7-C9-C10 -86°; C7 on C9 equatorial; O14 on C13 equatorial; C17 on C18 equatorial; C12 on C13 equatorial; C9 on C18 equatorial | 12.57 |

c1nnc(OCC[C@@H]2C[C@@H]3COc4onnc4[C@@H]3C2)o1:

| conformer | shape | relative energy (kJ/mol) |
| --- | --- | --- |
| 1 | N3-C4-O5-C6 -1°; C4-O5-C6-C7 102°; O5-C6-C7-C8 -69°; C6-C7-C8-C9 -67° | 0.00 |
| 2 | N3-C4-O5-C6 0°; C4-O5-C6-C7 -179°; O5-C6-C7-C8 -62°; C6-C7-C8-C9 -60° | 2.16 |
| 3 | N3-C4-O5-C6 -1°; C4-O5-C6-C7 78°; O5-C6-C7-C8 56°; C6-C7-C8-C9 -180° | 2.63 |
| 4 | N3-C4-O5-C6 0°; C4-O5-C6-C7 -180°; O5-C6-C7-C8 61°; C6-C7-C8-C9 180° | 2.74 |
| 5 | N3-C4-O5-C6 1°; C4-O5-C6-C7 79°; O5-C6-C7-C8 179°; C6-C7-C8-C9 -179° | 3.49 |

C=C[C@@H](C)O/C=C/O:

| conformer | shape | relative energy (kJ/mol) |
| --- | --- | --- |
| 1 | C1-C2-C3-C4 120°; C2-C3-O5-C6 68°; C3-O5-C6-C7 132°; C6-C7-O8-H18 -1° | 0.00 |
| 2 | C1-C2-C3-C4 106°; C2-C3-O5-C6 74°; C3-O5-C6-C7 -2°; C6-C7-O8-H18 -3° | 1.72 |
| 3 | C1-C2-C3-C4 -122°; C2-C3-O5-C6 164°; C3-O5-C6-C7 132°; C6-C7-O8-H18 -2° | 3.19 |
| 4 | C1-C2-C3-C4 112°; C2-C3-O5-C6 167°; C3-O5-C6-C7 132°; C6-C7-O8-H18 -1° | 4.49 |
| 5 | C1-C2-C3-C4 -122°; C2-C3-O5-C6 159°; C3-O5-C6-C7 0°; C6-C7-O8-H18 3° | 5.91 |

C=C[C@@H](C)O/C=C\O:

| conformer | shape | relative energy (kJ/mol) |
| --- | --- | --- |
| 1 | C1-C2-C3-C4 119°; C2-C3-O5-C6 68°; C3-O5-C6-C7 148°; C6-C7-O8-H18 0° | 0.00 |
| 2 | C1-C2-C3-C4 -124°; C2-C3-O5-C6 165°; C3-O5-C6-C7 139°; C6-C7-O8-H18 0° | 2.84 |
| 3 | C1-C2-C3-C4 10°; C2-C3-O5-C6 163°; C3-O5-C6-C7 141°; C6-C7-O8-H18 0° | 4.23 |
| 4 | C1-C2-C3-C4 115°; C2-C3-O5-C6 161°; C3-O5-C6-C7 -164°; C6-C7-O8-H18 2° | 6.80 |
| 5 | C1-C2-C3-C4 -137°; C2-C3-O5-C6 -73°; C3-O5-C6-C7 -147°; C6-C7-O8-H18 0° | 7.92 |

C#C/C=C/[C@@H]1C[C@@H]1c1ccc(C#N)cc1:

| conformer | shape | relative energy (kJ/mol) |
| --- | --- | --- |
| 1 | C3-C4-C5-C6 -148°; C6-C7-C8-C9 43° | 0.00 |
| 2 | C3-C4-C5-C6 -14°; C6-C7-C8-C9 24° | 5.62 |
| 3 | C3-C4-C5-C6 120°; C6-C7-C8-C9 163° | 9.23 |

C#C/C=C\[C@@H]1C[C@H]1c1ccc(C#N)cc1:

| conformer | shape | relative energy (kJ/mol) |
| --- | --- | --- |
| 1 | C3-C4-C5-C6 -151°; C6-C7-C8-C9 -41° | 0.00 |
| 2 | C3-C4-C5-C6 -150°; C6-C7-C8-C9 131° | 0.04 |
| 3 | C3-C4-C5-C6 -151°; C6-C7-C8-C9 121° | 0.08 |
| 4 | C3-C4-C5-C6 32°; C6-C7-C8-C9 -153° | 4.19 |
| 5 | C3-C4-C5-C6 -77°; C6-C7-C8-C9 -146° | 8.54 |